Bond dissociation enthalpies, calculated (gas phase, 298.15 K, ±0.5 kcal/mol):

**O=[N+]([O-])c1csc(S)n1**

bond: radicals formed; bond dissociation enthalpy (kcal/mol)
- C-H: O=[N+]([O-])c1[c]sc(S)n1 + [H] (hydrogen atom); 121.0
- C-S: O=[N+]([O-])c1cs[c]n1 + [SH] (sulfanyl radical); 88.0
- S-H: O=[N+]([O-])c1csc([S])n1 + [H] (hydrogen atom); 81.4
- C-N: O=[N+][O-] + Sc1n[c]cs1; 70.8

**O=[N+]([O-])c1csc([N+](=O)[O-])n1**

- C-H: O=[N+]([O-])c1[c]sc([N+](=O)[O-])n1 + [H] (hydrogen atom); 120.9
- C-N: O=[N+][O-] + O=[N+]([O-])c1n[c]cs1; 69.0
- C-N: O=[N+]([O-])c1cs[c]n1 + O=[N+][O-]; 64.0

**O=[N+]([O-])c1nc(Br)cs1**

- C-H: O=[N+]([O-])c1nc(Br)[c]s1 + [H] (hydrogen atom); 119.8
- C-Br: O=[N+]([O-])c1n[c]cs1 + [Br] (bromine atom); 81.6
- C-N: O=[N+][O-] + Brc1cs[c]n1; 65.0